Computed positions (Å), relaxed molecules. Atoms in the order of the SMILES, hydrogens last

atom x y z
C1 2.772 -1.858 2.221
C2 2.183 -0.765 1.710
C3 0.933 -0.870 0.970
C4 0.255 0.171 0.455
C5 -0.991 0.105 -0.306
C6 -1.706 -1.079 -0.524
C7 -2.875 -1.086 -1.264
C8 -3.380 0.097 -1.815
N9 -4.526 0.076 -2.609
C10 -2.677 1.283 -1.604
C11 -1.507 1.280 -0.860
C12 2.805 0.595 1.898
C13 3.256 1.237 0.608
O14 2.933 2.330 0.222
O15 4.105 0.446 -0.076
H16 2.329 -2.836 2.094
H17 3.702 -1.794 2.766
H18 0.558 -1.879 0.839
H19 0.649 1.172 0.585
H20 -1.350 -2.012 -0.110
H21 -3.407 -2.015 -1.424
H22 -5.016 0.953 -2.659
H23 -5.153 -0.686 -2.416
H24 -3.048 2.208 -2.026
H25 -0.974 2.210 -0.707
H26 3.683 0.500 2.536
H27 2.109 1.286 2.368
H28 4.339 0.934 -0.876

Bonds of each atom but hydrogen, with their lengths:
C1: C2 1.343, H16 1.081, H17 1.080
C2: C1 1.343, C3 1.456, C12 1.507
C3: C2 1.456, C4 1.345, H18 1.084
C4: C3 1.345, C5 1.462, H19 1.084
C5: C4 1.462, C6 1.400, C11 1.398
C6: C5 1.400, C7 1.384, H20 1.081
C7: C6 1.384, C8 1.399, H21 1.082
C8: C7 1.399, N9 1.394, C10 1.395
N9: C8 1.394, H22 1.006, H23 1.005
C10: C8 1.395, C11 1.387, H24 1.082
C11: C5 1.398, C10 1.387, H25 1.083
C12: C2 1.507, C13 1.510, H26 1.089, H27 1.088
C13: C12 1.510, O14 1.203, O15 1.347
O14: C13 1.203
O15: C13 1.347, H28 0.966

Double bonds: C1=C2, C3=C4, C13=O14
Aromatic bonds: C5:C6, C5:C11, C6:C7, C7:C8, C8:C10, C10:C11

SMILES: C=C(/C=C/c1ccc(N)cc1)CC(=O)O


atom x y z
C1 -5.235 -1.926 1.466
P2 -3.918 -0.914 2.259
C3 -3.616 -1.975 3.732
C4 -2.509 -1.429 1.248
C5 -1.659 -0.544 0.694
C6 -0.513 -0.935 -0.101
C7 0.376 -0.097 -0.679
C8 0.296 1.350 -0.675
C9 1.263 2.195 -1.088
C10 2.627 1.848 -1.509
C11 3.375 0.850 -0.875
C12 4.666 0.556 -1.297
C13 5.235 1.257 -2.355
C14 4.511 2.267 -2.979
C15 3.224 2.566 -2.551
H16 -6.134 -1.888 2.081
H17 -4.932 -2.967 1.348
H18 -5.473 -1.512 0.489
H19 -4.481 -1.928 4.393
H20 -3.440 -3.016 3.453
H21 -2.750 -1.602 4.276
H22 -2.334 -2.495 1.091
H23 -1.837 0.512 0.862
H24 -0.361 -2.001 -0.223
H25 1.202 -0.537 -1.223
H26 -0.642 1.794 -0.367
H27 1.018 3.250 -1.133
H28 2.953 0.325 -0.030
H29 5.232 -0.215 -0.792
H30 6.240 1.027 -2.682
H31 4.950 2.825 -3.794
H32 2.664 3.356 -3.035

Bonds of each atom but hydrogen, with their lengths:
C1: P2 1.841, H16 1.090, H17 1.091, H18 1.087
P2: C1 1.841, C3 1.840, C4 1.809
C3: P2 1.840, H19 1.090, H20 1.092, H21 1.089
C4: P2 1.809, C5 1.346, H22 1.092
C5: C4 1.346, C6 1.449, H23 1.084
C6: C5 1.449, C7 1.352, H24 1.084
C7: C6 1.352, C8 1.449, H25 1.083
C8: C7 1.449, C9 1.349, H26 1.083
C9: C8 1.349, C10 1.469, H27 1.084
C10: C9 1.469, C11 1.399, C15 1.399
C11: C10 1.399, C12 1.390, H28 1.081
C12: C11 1.390, C13 1.391, H29 1.082
C13: C12 1.391, C14 1.391, H30 1.082
C14: C13 1.391, C15 1.389, H31 1.081
C15: C10 1.399, C14 1.389, H32 1.083

Double bonds: C4=C5, C6=C7, C8=C9
Aromatic bonds: C10:C11, C10:C15, C11:C12, C12:C13, C13:C14, C14:C15

SMILES: CP(C)/C=C/C=C\C=C/c1ccccc1


atom x y z
C1 -1.514 -2.065 1.953
C2 -0.878 -0.896 1.942
C3 0.115 -0.480 0.903
C4 0.247 -1.321 -0.366
C5 0.882 -0.366 -1.383
C6 0.180 0.959 -1.110
C7 0.912 2.207 -1.576
O8 1.749 2.174 -2.433
O9 0.531 3.349 -0.994
C10 -0.138 0.923 0.377
O11 -0.521 1.872 1.026
H12 -2.220 -2.301 2.735
H13 -1.348 -2.816 1.193
H14 -1.067 -0.167 2.722
H15 1.105 -0.401 1.374
H16 -0.746 -1.619 -0.707
H17 0.833 -2.224 -0.212
H18 0.767 -0.695 -2.412
H19 1.950 -0.250 -1.194
H20 -0.797 0.976 -1.608
H21 -0.040 3.143 -0.231

Bonds of each atom but hydrogen, with their lengths:
C1: C2 1.331, H12 1.080, H13 1.081
C2: C1 1.331, C3 1.496, H14 1.084
C3: C2 1.496, C4 1.528, C10 1.520, H15 1.099
C4: C3 1.528, C5 1.533, H16 1.091, H17 1.087
C5: C4 1.533, C6 1.524, H18 1.086, H19 1.091
C6: C5 1.524, C7 1.520, C10 1.521, H20 1.097
C7: C6 1.520, O8 1.198, O9 1.337
O8: C7 1.198
O9: C7 1.337, H21 0.975
C10: C3 1.520, C6 1.521, O11 1.212
O11: C10 1.212

Double bonds: C1=C2, C7=O8, C10=O11

SMILES: C=C[C@H]1CC[C@H](C(=O)O)C1=O


atom x y z
O1 -0.022 -1.274 1.893
C2 0.391 -0.163 2.103
O3 1.080 0.156 3.215
C4 0.213 1.026 1.202
C5 -0.554 0.703 -0.067
C6 0.159 -0.258 -0.994
Br7 1.842 0.503 -1.643
C8 -0.663 -0.562 -2.224
O9 -1.580 0.109 -2.616
O10 -0.254 -1.689 -2.827
H11 1.151 -0.654 3.735
H12 1.203 1.429 0.979
H13 -0.305 1.795 1.775
H14 -0.774 1.620 -0.611
H15 -1.511 0.243 0.190
H16 0.438 -1.182 -0.500
H17 -0.810 -1.801 -3.609

Bonds of each atom but hydrogen, with their lengths:
O1: C2 1.204
C2: O1 1.204, O3 1.346, C4 1.502
O3: C2 1.346, H11 0.965
C4: C2 1.502, C5 1.518, H12 1.092, H13 1.090
C5: C4 1.518, C6 1.514, H14 1.089, H15 1.092
C6: C5 1.514, Br7 1.958, C8 1.510, H16 1.084
Br7: C6 1.958
C8: C6 1.510, O9 1.202, O10 1.342
O9: C8 1.202
O10: C8 1.342, H17 0.966

Double bonds: O1=C2, C8=O9

SMILES: O=C(O)CC[C@H](Br)C(=O)O


atom x y z
C1 -1.407 0.259 0.693
C2 0.056 0.014 0.491
C3 0.657 -0.138 -0.700
Si4 -0.218 -0.075 -2.346
C5 0.839 -0.055 1.757
O6 0.348 0.071 2.852
O7 2.159 -0.269 1.582
H8 -1.567 1.202 1.216
H9 -1.843 -0.522 1.313
H10 -1.938 0.293 -0.256
H11 1.727 -0.311 -0.689
H12 -0.856 1.240 -2.548
H13 0.771 -0.303 -3.415
H14 -1.263 -1.115 -2.422
H15 2.538 -0.288 2.469

Bonds of each atom but hydrogen, with their lengths:
C1: C2 1.497, H8 1.090, H9 1.088, H10 1.088
C2: C1 1.497, C3 1.343, C5 1.490
C3: C2 1.343, Si4 1.865, H11 1.084
Si4: C3 1.865, H12 1.475, H13 1.474, H14 1.476
C5: C2 1.490, O6 1.207, O7 1.349
O6: C5 1.207
O7: C5 1.349, H15 0.965

Double bonds: C2=C3, C5=O6

SMILES: C/C(=C\[SiH3])C(=O)O


atom x y z
O1 0.490 1.783 -4.036
C2 0.767 0.913 -2.964
C3 -0.077 1.195 -1.738
Cl4 0.287 2.874 -1.185
C5 0.185 0.208 -0.620
C6 -0.715 0.410 0.597
C7 -0.482 -0.616 1.644
C8 0.004 -0.570 2.909
C9 0.003 -1.919 3.394
C10 -0.481 -2.678 2.385
O11 -0.783 -1.904 1.306
H12 0.643 2.680 -3.725
H13 1.825 0.942 -2.685
H14 0.532 -0.091 -3.315
H15 -1.130 1.214 -2.014
H16 1.233 0.271 -0.318
H17 0.022 -0.796 -1.021
H18 -0.535 1.391 1.034
H19 -1.761 0.380 0.283
H20 0.321 0.315 3.432
H21 0.319 -2.271 4.360
H22 -0.671 -3.729 2.276

Bonds of each atom but hydrogen, with their lengths:
O1: C2 1.408, H12 0.962
C2: O1 1.408, C3 1.515, H13 1.095, H14 1.089
C3: C2 1.515, Cl4 1.805, C5 1.514, H15 1.089
Cl4: C3 1.805
C5: C3 1.514, C6 1.527, H16 1.092, H17 1.093
C6: C5 1.527, C7 1.484, H18 1.089, H19 1.093
C7: C6 1.484, C8 1.356, O11 1.365
C8: C7 1.356, C9 1.434, H20 1.076
C9: C8 1.434, C10 1.352, H21 1.076
C10: C9 1.352, O11 1.362, H22 1.074
O11: C7 1.365, C10 1.362

Aromatic bonds: C7:C8, C7:O11, C8:C9, C9:C10, C10:O11

SMILES: OC[C@H](Cl)CCc1ccco1


atom x y z
C1 -2.084 0.781 -2.512
C2 -1.040 0.332 -1.798
C3 -1.062 0.420 -0.353
C4 -0.124 0.030 0.543
C5 -0.375 0.257 2.018
F6 -1.701 0.607 2.213
C7 1.130 -0.609 0.118
O8 1.338 -1.080 -0.990
C9 2.307 -0.709 1.111
O10 2.287 -0.271 2.228
O11 3.353 -1.331 0.580
H12 -2.090 0.733 -3.591
H13 -2.953 1.202 -2.024
H14 -0.184 -0.098 -2.291
H15 -1.950 0.880 0.064
H16 0.240 1.059 2.415
H17 -0.183 -0.642 2.598
H18 3.091 -1.563 -0.328

Bonds of each atom but hydrogen, with their lengths:
C1: C2 1.342, H12 1.080, H13 1.082
C2: C1 1.342, C3 1.448, H14 1.077
C3: C2 1.448, C4 1.355, H15 1.084
C4: C3 1.355, C5 1.513, C7 1.470
C5: C4 1.513, F6 1.385, H16 1.086, H17 1.087
F6: C5 1.385
C7: C4 1.470, O8 1.222, C9 1.543
O8: C7 1.222
C9: C7 1.543, O10 1.200, O11 1.328
O10: C9 1.200
O11: C9 1.328, H18 0.973

Double bonds: C1=C2, C3=C4, C7=O8, C9=O10

SMILES: C=C/C=C(/CF)C(=O)C(=O)O


atom x y z
C1 -1.618 1.135 0.204
N2 -0.401 1.077 -0.593
C3 0.280 2.365 -0.594
C4 0.473 -0.015 -0.237
C5 0.720 -0.216 1.267
O6 0.900 0.628 2.107
N7 0.703 -1.585 1.512
C8 0.436 -2.344 0.393
O9 0.523 -3.543 0.299
C10 0.014 -1.389 -0.715
O11 0.597 -1.740 -1.940
H12 -2.122 0.170 0.196
H13 -1.431 1.425 1.245
H14 -2.293 1.862 -0.242
H15 1.152 2.310 -1.244
H16 -0.398 3.116 -0.995
H17 0.600 2.678 0.406
H18 1.451 0.164 -0.689
H19 0.948 -1.984 2.405
H20 -1.079 -1.415 -0.772
H21 0.546 -2.698 -2.015

Bonds of each atom but hydrogen, with their lengths:
C1: N2 1.456, H12 1.089, H13 1.097, H14 1.088
N2: C1 1.456, C3 1.457, C4 1.443
C3: N2 1.457, H15 1.089, H16 1.088, H17 1.096
C4: N2 1.443, C5 1.537, C10 1.525, H18 1.092
C5: C4 1.537, O6 1.204, N7 1.391
O6: C5 1.204
N7: C5 1.391, C8 1.378, H19 1.008
C8: N7 1.378, O9 1.206, C10 1.522
O9: C8 1.206
C10: C4 1.525, C8 1.522, O11 1.401, H20 1.095
O11: C10 1.401, H21 0.962

Double bonds: C5=O6, C8=O9

SMILES: CN(C)[C@H]1C(=O)NC(=O)[C@@H]1O